Computed conformers (isolated molecules, atoms numbered as in the SMILES, hydrogens last, from a machine-learned potential, ±0.1 kcal/mol)

C=CCOC/C=C\[S@](C)=O

conformer	shape	energy above the lowest (kcal/mol)
1	C1-C2-C3-O4 0°; C2-C3-O4-C5 178°; C3-O4-C5-C6 72°; O4-C5-C6-C7 -129°; C6-C7-S8-C9 -120°	0.00
2	C1-C2-C3-O4 123°; C2-C3-O4-C5 173°; C3-O4-C5-C6 -172°; O4-C5-C6-C7 19°; C6-C7-S8-C9 -92°	0.19
3	C1-C2-C3-O4 -125°; C2-C3-O4-C5 -176°; C3-O4-C5-C6 -179°; O4-C5-C6-C7 166°; C6-C7-S8-C9 121°	0.19
4	C1-C2-C3-O4 -7°; C2-C3-O4-C5 176°; C3-O4-C5-C6 177°; O4-C5-C6-C7 5°; C6-C7-S8-C9 -87°	0.19

C=C(C)CO/C=C/S

conformer	shape	energy above the lowest (kcal/mol)
1	C1-C2-C4-O5 -126°; C2-C4-O5-C6 -178°; C4-O5-C6-C7 -1°; C6-C7-S8-H18 3°	0.00
2	C1-C2-C4-O5 142°; C2-C4-O5-C6 -72°; C4-O5-C6-C7 1°; C6-C7-S8-H18 5°	0.12
3	C1-C2-C4-O5 0°; C2-C4-O5-C6 -180°; C4-O5-C6-C7 0°; C6-C7-S8-H18 2°	0.22
4	C1-C2-C4-O5 -4°; C2-C4-O5-C6 -82°; C4-O5-C6-C7 9°; C6-C7-S8-H18 6°	0.66
5	C1-C2-C4-O5 -127°; C2-C4-O5-C6 67°; C4-O5-C6-C7 169°; C6-C7-S8-H18 -2°	1.00

C=C(C)CO/C=C\S

conformer	shape	energy above the lowest (kcal/mol)
1	C1-C2-C4-O5 -130°; C2-C4-O5-C6 65°; C4-O5-C6-C7 -161°; C6-C7-S8-H18 -1°	0.00
2	C1-C2-C4-O5 -2°; C2-C4-O5-C6 -79°; C4-O5-C6-C7 165°; C6-C7-S8-H18 1°	0.40
3	C1-C2-C4-O5 -124°; C2-C4-O5-C6 -172°; C4-O5-C6-C7 -166°; C6-C7-S8-H18 3°	0.97
4	C1-C2-C4-O5 -130°; C2-C4-O5-C6 65°; C4-O5-C6-C7 -154°; C6-C7-S8-H18 170°	1.12
5	C1-C2-C4-O5 3°; C2-C4-O5-C6 -175°; C4-O5-C6-C7 -166°; C6-C7-S8-H18 3°	1.23

O=C(CCl)c1cccc(C(F)(F)F)c1

conformer	shape	energy above the lowest (kcal/mol)
1	O1-C2-C3-Cl4 -113°; O1-C2-C5-C6 4°; C8-C9-C10-F11 -29°	0.00
2	O1-C2-C3-Cl4 -112°; O1-C2-C5-C6 -176°; C8-C9-C10-F11 -143°	0.23
3	O1-C2-C3-Cl4 -2°; O1-C2-C5-C6 3°; C8-C9-C10-F11 -91°	0.92
4	O1-C2-C3-Cl4 -1°; O1-C2-C5-C6 -178°; C8-C9-C10-F11 -23°	1.27

NNc1cc2cncnc2cc1Sc1ccccc1

conformer	shape	energy above the lowest (kcal/mol)
1	H20-N1-N2-C3 81°; N1-N2-C3-C4 -19°; C11-C12-S13-C14 -116°; C12-S13-C14-C15 -153°	0.00
2	H20-N1-N2-C3 -95°; N1-N2-C3-C4 -19°; C11-C12-S13-C14 -115°; C12-S13-C14-C15 26°	0.24
3	H20-N1-N2-C3 79°; N1-N2-C3-C4 -19°; C11-C12-S13-C14 118°; C12-S13-C14-C15 -33°	0.34
4	H20-N1-N2-C3 -26°; N1-N2-C3-C4 123°; C11-C12-S13-C14 127°; C12-S13-C14-C15 -39°	4.39

COCn1c(NN)ccc1C(F)(F)F

conformer	shape	energy above the lowest (kcal/mol)
1	C1-O2-C3-N4 69°; O2-C3-N4-C5 61°; N4-C5-N6-N7 -172°; C5-N6-N7-H21 -81°; C9-C10-C11-F12 -1°; hydrogen bond N6-H···O2 2.27 Å	0.00
2	C1-O2-C3-N4 -71°; O2-C3-N4-C5 -71°; N4-C5-N6-N7 86°; C5-N6-N7-H21 -81°; C9-C10-C11-F12 -117°; hydrogen bond N7-H···O2 2.24 Å	0.98
3	C1-O2-C3-N4 -180°; O2-C3-N4-C5 -68°; N4-C5-N6-N7 174°; C5-N6-N7-H21 -37°; C9-C10-C11-F12 -116°	2.31
4	C1-O2-C3-N4 -176°; O2-C3-N4-C5 -81°; N4-C5-N6-N7 87°; C5-N6-N7-H21 -77°; C9-C10-C11-F12 127°	2.34
5	C1-O2-C3-N4 -62°; O2-C3-N4-C5 -49°; N4-C5-N6-N7 -59°; C5-N6-N7-H21 -30°; C9-C10-C11-F12 0°	3.83